## Reaction energies (computed, isolated molecules, 298.15 K, ±4 kJ/mol)

reaction	ΔH (kJ/mol)	Gibbs energy of reaction (kJ/mol)
CC(=O)ON1CCC(C(F)(F)F)CC1=O + methane (C) -> CC(=O)ON1CCC(C)CC1=O + fluoroform (FC(F)F)	33	24
CC(=O)ON1CCC(C(F)(F)F)CC1=O + methane (C) -> ethane (CC) + O=CON1CCC(C(F)(F)F)CC1=O	52	48
CC(=O)ON1CCC(C(F)(F)F)CC1=O + chlorine (ClCl) -> O=C(CCl)ON1CCC(C(F)(F)F)CC1=O + hydrogen chloride (Cl)	-93	-88
CC(=O)ON1CCC(C(F)(F)F)CC1=O + chlorine (ClCl) -> CC(=O)ON1CCC(Cl)(C(F)(F)F)CC1=O + hydrogen chloride (Cl)	-109	-105
O=C(Cc1ccccc1)C1CO1 + chlorine (ClCl) -> O=C(Cc1ccccc1)C1OC1Cl + hydrogen chloride (Cl)	-125	-123
O=C(Cc1ccccc1)C1CO1 + methylamine (CN) -> CN=C(Cc1ccccc1)C1CO1 + water (O)	-7	-1
O=C(Cc1ccccc1)C1CO1 + chlorine (ClCl) -> O=C(Cc1ccc(Cl)cc1)C1CO1 + hydrogen chloride (Cl)	-122	-120
O=C(Cc1ccccc1)C1CO1 + nitric acid (O[N+](=O)[O-]) -> O=C(Cc1cccc([N+](=O)[O-])c1)C1CO1 + water (O)	-126	-119
COP(=O)(OC)c1ccc(OC(C)=O)cc1 + chlorine (ClCl) -> COP(=O)(OC)c1ccc(OC(C)=O)c(Cl)c1 + hydrogen chloride (Cl)	-118	-114
COP(=O)(OC)c1ccc(OC(C)=O)cc1 + water (O) -> methanol (CO) + COP(=O)(O)c1ccc(OC(C)=O)cc1	14	10
COP(=O)(OC)c1ccc(OC(C)=O)cc1 + methane (C) -> ethane (CC) + COP(=O)(OC)c1ccc(OC=O)cc1	43	42
COP(=O)(OC)c1ccc(OC(C)=O)cc1 + nitric acid (O[N+](=O)[O-]) -> COP(=O)(OC)c1ccc(OC(C)=O)c([N+](=O)[O-])c1 + water (O)	-107	-98
COc1ccnc2c(Cl)cc(OC(F)(F)F)nc12 + chlorine (ClCl) -> COc1ccnc2c(Cl)c(Cl)c(OC(F)(F)F)nc12 + hydrogen chloride (Cl)	-102	-99
COc1ccnc2c(Cl)cc(OC(F)(F)F)nc12 + nitric acid (O[N+](=O)[O-]) -> COc1cc([N+](=O)[O-])nc2c(Cl)cc(OC(F)(F)F)nc12 + water (O)	-117	-111
COc1ccnc2c(Cl)cc(OC(F)(F)F)nc12 + chlorine (ClCl) -> FC(F)(F)Oc1cc(Cl)c2nccc(OCCl)c2n1 + hydrogen chloride (Cl)	-121	-117
COc1ccnc2c(Cl)cc(OC(F)(F)F)nc12 + nitric acid (O[N+](=O)[O-]) -> COc1ccnc2c(Cl)c([N+](=O)[O-])c(OC(F)(F)F)nc12 + water (O)	-75	-70
CC(=O)NCOCC(F)F + chlorine (ClCl) -> O=C(CCl)NCOCC(F)F + hydrogen chloride (Cl)	-108	-101
CC(=O)NCOCC(F)F + methane (C) -> CC(F)F + COCNC(C)=O	9	-1
CC(=O)NCOCC(F)F + chlorine (ClCl) -> CC(=O)NC(Cl)OCC(F)F + hydrogen chloride (Cl)	-127	-125
CC(=O)NCOCC(F)F + water (O) -> acetic acid (CC(=O)O) + NCOCC(F)F	17	11
CC(=O)NN1CCC(S)CC1 + chlorine (ClCl) -> CC(=O)NN1CCC(S)CC1Cl + hydrogen chloride (Cl)	-151	-150
CC(=O)NN1CCC(S)CC1 + water (O) -> acetic acid (CC(=O)O) + NN1CCC(S)CC1	16	8
CC(=O)NN1CCC(S)CC1 + chlorine (ClCl) -> O=C(CCl)NN1CCC(S)CC1 + hydrogen chloride (Cl)	-113	-110
CC(=O)NN1CCC(S)CC1 + methane (C) -> ethane (CC) + O=CNN1CCC(S)CC1	34	30